## Enthalpies of homolysis of CCc1cscc1C=O (computed, isolated molecules, 298.15 K, machine-learned potential, ±2 kJ/mol)

bond: radicals formed, enthalpy of homolysis (kJ/mol)
C-C: [CH3] + [CH2]c1cscc1C=O, 328.0
C-C: [CH2]C + O=Cc1[c]csc1, 445.9
C-C: CCc1[c]csc1 + [CH]=O, 426.4
C-H: [CH2]Cc1cscc1C=O + [H], 426.1
C-H: C[CH]c1cscc1C=O + [H], 367.0
C-H: CCc1[c]scc1C=O + [H], 491.8
C-H: CCc1cs[c]c1C=O + [H], 493.8
C-H: CCc1cscc1[C]=O + [H], 377.5